## Enthalpies of homolysis, computed (gas phase, 298.15 K, from a machine-learned potential, ±0.02 eV)

### CC(=O)OCC=CN[N+](=O)[O-]

bond  radicals formed                     enthalpy of homolysis (eV)
C-C   [CH3] + O=[C]OCC=CN[N+](=O)[O-]     4.180
C-O   C[C]=O + [O]CC=CN[N+](=O)[O-]       4.403
C-O   CC([O])=O + [CH2]C=CN[N+](=O)[O-]   3.269
C-C   [CH2]OC(C)=O + [CH]=CN[N+](=O)[O-]  4.596
C-N   [CH]=CCOC(C)=O + [NH][N+](=O)[O-]   4.667
C-H   [CH2]C(=O)OCC=CN[N+](=O)[O-] + [H]  4.279
C-H   CC(=O)O[CH]C=CN[N+](=O)[O-] + [H]   3.632
C-H   CC(=O)OC[C]=CN[N+](=O)[O-] + [H]    4.887
C-H   CC(=O)OCC=[C]N[N+](=O)[O-] + [H]    4.800
N-H   CC(=O)OCC=C[N][N+](=O)[O-] + [H]    3.971
N-N   CC(=O)OCC=C[NH] + O=[N+][O-]        1.664

### ON=CBr

bond  radicals formed  enthalpy of homolysis (eV)
N-O   [OH] + [N]=CBr   2.665
C-Br  [CH]=NO + [Br]   3.263
O-H   [O]N=CBr + [H]   3.724
C-H   ON=[C]Br + [H]   4.636